Conformers of C[C@H](/C(S)=N\c1sccc1B(O)O)S(=O)(=O)c1nc(P(C)C)n[nH]1 (calculated, isolated molecules, atoms numbered as in the SMILES, hydrogens last, ±0.004 eV):

conformer,shape,energy above the lowest (eV)
1,C1-C2-C3-S4 -64°; C2-C3-S4-H29 -17°; C3-N5-C6-S7 -82°; C9-C10-B11-O12 -163°; C10-B11-O12-H32 1°; hydrogen bond O12-H···N5 2.20 Å,0.000
2,C1-C2-C3-S4 -46°; C2-C3-S4-H29 -175°; C3-N5-C6-S7 -91°; C9-C10-B11-O12 -143°; C10-B11-O12-H32 -170°; hydrogen bond N24-H···O13 1.93 Å,0.136
3,C1-C2-C3-S4 -59°; C2-C3-S4-H29 -12°; C3-N5-C6-S7 -74°; C9-C10-B11-O12 -39°; C10-B11-O12-H32 -6°; hydrogen bond O13-H···O16 1.99 Å,0.218
4,C1-C2-C3-S4 -48°; C2-C3-S4-H29 -178°; C3-N5-C6-S7 -85°; C9-C10-B11-O12 12°; C10-B11-O12-H32 180°,0.284
5,C1-C2-C3-S4 -34°; C2-C3-S4-H29 -177°; C3-N5-C6-S7 117°; C9-C10-B11-O12 6°; C10-B11-O12-H32 -178°,0.394